Tautomeric equilibria (computed, isolated molecules, 298.15 K, ±0.013 to 0.03 eV)

tautomer A: tautomer B, ΔH (A to B) (eV), ΔG (A to B) (eV), B at equilibrium (%)
CC(=O)OC1CCC(CO)C(C(C)=O)C1: CC(=O)OC1CCC(CO)C(=C(C)O)C1, 0.618, 0.581, <1
CC(=O)OC1CCC(CO)C(C(C)=O)C1: C=C(O)OC1CCC(CO)C(=C(C)O)C1, 1.711, 1.741, <1
CC(=O)OC1CCC(CO)C(C(C)=O)C1: C=C(O)OC1CCC(CO)C(C(=C)O)C1, 1.792, 1.822, <1
CC(=O)OC1CCC(CO)C(C(C)=O)C1: C=C(O)OC1CCC(CO)C(C(C)=O)C1, 1.342, 1.342, <1
CC(=O)Oc1cccc(C(=O)OCCl)c1: C=C(O)Oc1cccc(C(=O)OCCl)c1, 1.124, 1.127, <1
CCCOC(=O)C(N)Cc1ccccc1: CCCOC(O)=C(N)Cc1ccccc1, 1.014, 0.992, <1
CCCOC(=O)C(N)Cc1ccccc1: CCCOC(O)C(=N)Cc1ccccc1, 0.863, 0.855, <1
CCCOC(=O)C(N)Cc1ccccc1: CCCOC(O)C(N)=Cc1ccccc1, 0.915, 0.888, <1
CN=C[N+](=O)[O-]: CN=C=[N+]([O-])O, 1.577, 1.547, <1
COC(=O)CNC(=O)NCF: COC(=O)CN=C(O)NCF, 0.620, 0.666, <1
COC(=O)CNC(=O)NCF: COC(=O)CNC(O)=NCF, 0.648, 0.660, <1
COC(=O)CNC(=O)NCF: COC(O)=CN=C(O)NCF, 1.640, 1.649, <1
COC(=O)CNC(=O)NCF: COC(O)=CNC(=O)NCF, 1.003, 1.033, <1
CC(=O)OCCCCCBr: C=C(O)OCCCCCBr, 1.155, 1.154, <1
CSCC(=O)Nc1cccc(C(C)C)c1: CSC=C(O)Nc1cccc(C(C)C)c1, 0.861, 0.856, <1
CSCC(=O)Nc1cccc(C(C)C)c1: CSCC(O)=Nc1cccc(C(C)C)c1, 0.547, 0.553, <1
CC(C)C1CC(C(F)(F)F)OC1=O: CC(C)C1=C(O)OC(C(F)(F)F)C1, 1.008, 0.974, <1